# Bond dissociation enthalpies, computed (gas phase, 298.15 K, ±0.02 eV)

## NC(=O)CCCC1CC1

bond: radicals formed | bond dissociation enthalpy (eV)
C-C: [CH2]C(N)=O + [CH2]CC1CC1 | 3.752
C-C: [CH2]CC(N)=O + [CH2]C1CC1 | 3.766
C-C: N[C]=O + [CH2]CCC1CC1 | 3.800
C-H: NC(=O)[CH]CCC1CC1 + [H] (hydrogen atom) | 4.084
C-H: NC(=O)CC[CH]C1CC1 + [H] (hydrogen atom) | 4.215
C-N: [NH2] (amino radical) + O=[C]CCCC1CC1 | 4.272
C-C: [CH2]CCC(N)=O + [CH]1CC1 | 4.283
C-H: NC(=O)C[CH]CC1CC1 + [H] (hydrogen atom) | 4.321
C-H: NC(=O)CCC[C]1CC1 + [H] (hydrogen atom) | 4.599
C-H: NC(=O)CCCC1[CH]C1 + [H] (hydrogen atom) | 4.699
N-H: [NH]C(=O)CCCC1CC1 + [H] (hydrogen atom) | 4.861

## NC(=O)CCCCCO

C-C: [CH2]CCCC(N)=O + [CH2]O | 3.775
C-C: [CH2]C(N)=O + [CH2]CCCO | 3.779
C-C: N[C]=O + [CH2]CCCCO | 3.826
C-C: [CH2]CC(N)=O + [CH2]CCO | 3.907
C-C: [CH2]CCC(N)=O + [CH2]CO | 3.910
C-H: NC(=O)CCCC[CH]O + [H] (hydrogen atom) | 4.055
C-H: NC(=O)[CH]CCCCO + [H] (hydrogen atom) | 4.085
C-O: [CH2]CCCCC(N)=O + [OH] (hydroxyl radical) | 4.109
C-H: NC(=O)CC[CH]CCO + [H] (hydrogen atom) | 4.151
C-H: NC(=O)CCC[CH]CO + [H] (hydrogen atom) | 4.213
C-H: NC(=O)C[CH]CCCO + [H] (hydrogen atom) | 4.213
C-N: [NH2] (amino radical) + O=[C]CCCCCO | 4.295
O-H: NC(=O)CCCCC[O] + [H] (hydrogen atom) | 4.548
N-H: [NH]C(=O)CCCCCO + [H] (hydrogen atom) | 4.881

## NC(=O)CCCCCl

C-Cl: [CH2]CCCC(N)=O + [Cl] (chlorine atom) | 3.715
C-C: [CH2]C(N)=O + [CH2]CCCl | 3.779
C-C: N[C]=O + [CH2]CCCCl | 3.808
C-C: [CH2]CCC(N)=O + [CH2]Cl | 3.878
C-C: [CH2]CC(N)=O + [CH2]CCl | 3.898
C-H: NC(=O)[CH]CCCCl + [H] (hydrogen atom) | 4.107
C-H: NC(=O)CCC[CH]Cl + [H] (hydrogen atom) | 4.220
C-H: NC(=O)CC[CH]CCl + [H] (hydrogen atom) | 4.246
C-N: [NH2] (amino radical) + O=[C]CCCCCl | 4.290
C-H: NC(=O)C[CH]CCCl + [H] (hydrogen atom) | 4.306
N-H: [NH]C(=O)CCCCCl + [H] (hydrogen atom) | 4.873

## NC(=O)CCCCF

C-C: [CH2]C(N)=O + [CH2]CCF | 3.773
C-C: N[C]=O + [CH2]CCCF | 3.815
C-C: [CH2]CC(N)=O + [CH2]CF | 3.946
C-C: [CH2]CCC(N)=O + [CH2]F | 4.022
C-H: NC(=O)[CH]CCCF + [H] (hydrogen atom) | 4.099
C-N: [NH2] (amino radical) + O=[C]CCCCF | 4.289
C-H: NC(=O)C[CH]CCF + [H] (hydrogen atom) | 4.301
C-H: NC(=O)CC[CH]CF + [H] (hydrogen atom) | 4.301
C-H: NC(=O)CCC[CH]F + [H] (hydrogen atom) | 4.328
N-H: [NH]C(=O)CCCCF + [H] (hydrogen atom) | 4.862
C-F: [CH2]CCCC(N)=O + [F] (fluorine atom) | 4.935